## Bond strengths of CC(C)c1ccc(C#N)cc1 (calculated, gas phase, 298.15 K, ±2 kJ/mol)

| bond | radicals formed | bond dissociation enthalpy (kJ/mol) |
| --- | --- | --- |
| C-C | methyl radical, [CH3] + C[CH]c1ccc(C#N)cc1 | 317 |
| C-H | C[C](C)c1ccc(C#N)cc1 + hydrogen atom, [H] | 359 |
| C-H | [CH2]C(C)c1ccc(C#N)cc1 + hydrogen atom, [H] | 425 |
| C-C | isopropyl radical, C[CH]C + N#Cc1cc[c]cc1 | 426 |
| C-H | CC(C)c1[c]cc(C#N)cc1 + hydrogen atom, [H] | 471 |
| C-H | CC(C)c1c[c]c(C#N)cc1 + hydrogen atom, [H] | 478 |
| C-C | CC(C)c1cc[c]cc1 + [C]#N | 563 |